# Electron affinities of radicals, computed (isolated molecules, 298.15 K, ±2 kJ/mol)

{"radical": "FC(F)(F)c1cc([S])no1", "anion": "FC(F)(F)c1cc([S-])no1", "electron_affinity_kj_per_mol": 309}